## Reaction thermochemistry (calculated, gas phase, 298.15 K, machine-learned potential, ±0.6 kcal/mol)

reaction	ΔH (kcal/mol)	Gibbs energy of reaction (kcal/mol)	log10 K
CC(CC(N)=O)P(=O)(O)O + C (methane) ⇌ CCC(C)P(=O)(O)O + NC=O (formamide)	13.8	9.4	-6.9
CC(CC(N)=O)S(C)(=O)=O + C (methane) ⇌ CC (ethane) + CS(=O)(=O)CCC(N)=O	4.1	3.7	-2.7
CC(CC(N)=O)[N+](=O)[O-] + C (methane) ⇌ CCC(C)[N+](=O)[O-] + NC=O (formamide)	8.0	5.5	-4.0
CC(CC1CC1)C(C)(C)C + ClCl (chlorine) ⇌ CC(C)(C)C(CCl)CC1CC1 + Cl (hydrogen chloride)	-27.9	-26.9	19.7